# Computed heats of reaction (gas phase, 298.15 K, ±0.03 eV)

reaction	type	heat of reaction (eV)	ΔG (eV)
CC(=O)OBCCO + ClCl → CC(=O)OBCC(O)Cl + Cl	chlorination of a saturated carbon	-1.469	-1.474
CC(=O)OBCCO + C → CC + O=COBCCO	exchange of groups with methane	0.458	0.395
CC(=O)OBCCO + C → CCBOC(C)=O + CO	exchange of groups with methane	0.295	0.160
CC(=O)OBCCO → CC(=O)OBCC=O + [H][H]	loss of hydrogen from the alcohol	0.713	0.310
CC(=O)OBCCO + ClCl → CC(=O)OBC(Cl)CO + Cl	chlorination of a saturated carbon	-1.227	-1.236
CC(=O)OBCCO → C=CBOC(C)=O + O	loss of water	0.305	-0.215
CC(Br)[N+](=O)[O-] + ClCl → O=[N+]([O-])C(Br)CCl + Cl	chlorination of a saturated carbon	-1.098	-1.076
CC(Br)[N+](=O)[O-] + N → CC(N)[N+](=O)[O-] + Br	exchange of bromine for amino	-0.274	-0.250
CC(Br)[N+](=O)[O-] + ClCl → CC(Cl)(Br)[N+](=O)[O-] + Cl	chlorination of a saturated carbon	-0.961	-0.920
CC(Br)[N+](=O)[O-] → C=C[N+](=O)[O-] + Br	loss of hydrogen bromide	0.663	0.210
CC(Br)[N+](=O)[O-] + C → CC + O=[N+]([O-])CBr	exchange of groups with methane	0.347	0.298
CC(Br)[N+](=O)[O-] + 3 [H][H] → CC(N)Br + 2 O	reduction of the nitro group with hydrogen	-4.953	-4.801
CC(Br)[N+](=O)[O-] + Cl → CC(Cl)[N+](=O)[O-] + Br	exchange of bromine for chlorine	0.066	0.063
CC#Cc1ccco1 + ClCl → CC#Cc1ccc(Cl)o1 + Cl	chlorination of the aromatic ring	-1.147	-1.129
CC#Cc1ccco1 + ClCl → CC#Cc1occc1Cl + Cl	chlorination of the aromatic ring	-1.142	-1.126
CC#Cc1ccco1 + C → C#Cc1ccco1 + CC	exchange of groups with methane	0.337	0.349
CC#Cc1ccco1 + [H][H] → CC=Cc1ccco1	hydrogenation of the C#C bond to C=C	-1.812	-1.387
CC#Cc1ccco1 + O[N+](=O)[O-] → CC#Cc1ccc([N+](=O)[O-])o1 + O	nitration of the aromatic ring with nitric acid	-1.099	-1.045
CC#Cc1ccco1 + C → C#CC + Cc1ccco1	exchange of groups with methane	0.226	0.210
CC#Cc1ccco1 + O[N+](=O)[O-] → CC#Cc1cc([N+](=O)[O-])co1 + O	nitration of the aromatic ring with nitric acid	-1.171	-1.118
CC#Cc1ccco1 + ClCl → ClCC#Cc1ccco1 + Cl	chlorination of a saturated carbon	-1.009	-0.976
CCc1ccccc1O + C → CC + Cc1ccccc1O	exchange of groups with methane	0.102	0.058
CCc1ccccc1O + O[N+](=O)[O-] → CCc1ccc([N+](=O)[O-])cc1O + O	nitration of the aromatic ring with nitric acid	-1.350	-1.292
CCc1ccccc1O + ClCl → CC(Cl)c1ccccc1O + Cl	chlorination of a saturated carbon	-1.343	-1.292
CCc1ccccc1O + ClCl → Oc1ccccc1CCCl + Cl	chlorination of a saturated carbon	-1.266	-1.250
CCc1ccccc1O + O[N+](=O)[O-] → CCc1cc([N+](=O)[O-])ccc1O + O	nitration of the aromatic ring with nitric acid	-1.378	-1.318
CCc1ccccc1O + ClCl → CCc1c(O)cccc1Cl + Cl	chlorination of the aromatic ring	-1.279	-1.257
CCc1ccccc1O + ClCl → CCc1ccc(Cl)cc1O + Cl	chlorination of the aromatic ring	-1.275	-1.256
CC(C)C1(C(=O)O)CC1 + ClCl → CC(CCl)C1(C(=O)O)CC1 + Cl	chlorination of a saturated carbon	-1.258	-1.228
CC(C)C1(C(=O)O)CC1 + CO → COC(=O)C1(C(C)C)CC1 + O	esterification with methanol	-0.162	-0.105
CC(C)C1(C(=O)O)CC1 + [H][H] → CC(C)C(C)(C)C(=O)O	opening of the three-membered ring with hydrogen	-1.459	-1.124
CC(C)C1(C(=O)O)CC1 + [H][H] → CCC(C(=O)O)C(C)C	opening of the three-membered ring with hydrogen	-1.429	-1.118
CC(C)C1(C(=O)O)CC1 + ClCl → CC(C)C1(C(=O)O)CC1Cl + Cl	chlorination of a saturated carbon	-1.062	-1.044
CC(C)C1(C(=O)O)CC1 + CN → CNC(=O)C1(C(C)C)CC1 + O	condensation of the acid with methylamine	-0.176	-0.169
CC(C)C1(C(=O)O)CC1 + C → CC(C)C1(C)CC1 + O=CO	exchange of groups with methane	0.466	0.366
CC(C)C1(C(=O)O)CC1 + C → CC + CCC1(C(=O)O)CC1	exchange of groups with methane	0.163	0.107
CCCC(O)CC(N)=O → CCCC=CC(N)=O + O	loss of water	0.498	-0.031
CCCC(O)CC(N)=O + C → CCC(N)=O + CCCCO	exchange of groups with methane	0.398	0.246
CCCC(O)CC(N)=O + ClCl → CCCC(O)(Cl)CC(N)=O + Cl	chlorination of a saturated carbon	-1.596	-1.538
CCCC(O)CC(N)=O + ClCl → CCCC(O)C(Cl)C(N)=O + Cl	chlorination of a saturated carbon	-1.168	-1.102
CCCC(O)CC(N)=O → CCCC(=O)CC(N)=O + [H][H]	loss of hydrogen from the alcohol	0.654	0.283
CCCC(O)CC(N)=O + C → CCCC(O)CC + NC=O	exchange of groups with methane	0.479	0.363
CCCC(O)CC(N)=O + O → CCCC(O)CC(=O)O + N	hydrolysis of the C(=O)-N bond	0.022	0.032
CCCC(O)CC(N)=O → CCC=CCC(N)=O + O	loss of water	0.531	0.015